Effects of one substituent (calculated, isolated molecules, 298.15 K, from a machine-learned potential, ±2 kJ/mol):

**Bond dissociation enthalpy**

| substituent | molecule | product | bond dissociation enthalpy (kJ/mol) |
| --- | --- | --- | --- |
| propargyl | C#CCCOC(=N)Cc1ccco1 | C#CCCO[C]=N + [CH2]c1ccco1 | 331.6 |
| acetyl | CC(=O)COC(=N)Cc1ccco1 | CC(=O)CO[C]=N + [CH2]c1ccco1 | 337.6 |
| H | COC(=N)Cc1ccco1 | CO[C]=N + [CH2]c1ccco1 | 331.8 |
| fluoro | N=C(Cc1ccco1)OCF | N=[C]OCF + [CH2]c1ccco1 | 333.7 |
| dimethylamino | CN(C)COC(=N)Cc1ccco1 | CN(C)CO[C]=N + [CH2]c1ccco1 | 324.4 |
| ethynyl | C#CCOC(=N)Cc1ccco1 | C#CCO[C]=N + [CH2]c1ccco1 | 333.5 |
| vinyl | C=CCOC(=N)Cc1ccco1 | C=CCO[C]=N + [CH2]c1ccco1 | 331.0 |
| nitro | N=C(Cc1ccco1)OC[N+](=O)[O-] | N=[C]OC[N+](=O)[O-] + [CH2]c1ccco1 | 346.6 |

**Deprotonation enthalpy**

| substituent | molecule | product | deprotonation enthalpy (kJ/mol) |
| --- | --- | --- | --- |
| chloro | NC(CCl)CCl | [NH-]C(CCl)CCl | 1579.2 |
| isopropyl | CC(C)CC(N)CCl | CC(C)CC([NH-])CCl | 1595.9 |
| ethynyl | C#CCC(N)CCl | C#CCC([NH-])CCl | 1589.4 |
| methoxy | COCC(N)CCl | COCC([NH-])CCl | 1596.5 |
| cyano | N#CCC(N)CCl | N#CCC([NH-])CCl | 1558.2 |
| fluoro | NC(CF)CCl | [NH-]C(CF)CCl | 1588.4 |
| hydroxy | NC(CO)CCl | [NH-]C(CO)CCl | 1557.8 |
| benzyl | NC(CCl)CCc1ccccc1 | [NH-]C(CCl)CCc1ccccc1 | 1580.5 |
| formyl | NC(CCl)CC=O | [NH-]C(CCl)CC=O | 1569.6 |
| acetyl | CC(=O)CC(N)CCl | CC(=O)CC([NH-])CCl | 1573.2 |
| hydroxymethyl | NC(CCl)CCO | [NH-]C(CCl)CCO | 1558.7 |
| dimethylamino | CN(C)CC(N)CCl | CN(C)CC([NH-])CCl | 1615.5 |
| aminomethyl | NCCC(N)CCl | [NH-]C(CCl)CCN | 1580.1 |
| amino | NCC(N)CCl | [NH-]C(CN)CCl | 1586.2 |
| acetamido | CC(=O)NCC(N)CCl | CC(=O)NCC([NH-])CCl | 1562.7 |
| ethyl | CCCC(N)CCl | CCCC([NH-])CCl | 1597.0 |
| methylsulfonyl | CS(=O)(=O)CC(N)CCl | CS(=O)(=O)CC([NH-])CCl | 1537.0 |
| carbamoyl | NC(=O)CC(N)CCl | [NH-]C(CCl)CC(N)=O | 1532.7 |
| phenyl | NC(CCl)Cc1ccccc1 | [NH-]C(CCl)Cc1ccccc1 | 1582.1 |
| trifluoromethyl | NC(CCl)CC(F)(F)F | [NH-]C(CCl)CC(F)(F)F | 1581.0 |

**Proton affinity**

| substituent | molecule | product | proton affinity (kJ/mol) |
| --- | --- | --- | --- |
| phenyl | c1ccc(N2CCCO2)cc1 | c1ccc([NH+]2CCCO2)cc1 | 924.5 |
| benzyl | c1ccc(CN2CCCO2)cc1 | c1ccc(C[NH+]2CCCO2)cc1 | 948.9 |
| oxiranyl | C1CON(C2CO2)C1 | C1CO[NH+](C2CO2)C1 | 907.2 |
| cyano | N#CN1CCCO1 | N#C[NH+]1CCCO1 | 786.5 |
| 4-aminophenyl | Nc1ccc(N2CCCO2)cc1 | Nc1ccc([NH+]2CCCO2)cc1 | 951.5 |
| aminomethyl | NCN1CCCO1 | NC[NH+]1CCCO1 | 942.2 |
| trifluoromethoxy | FC(F)(F)ON1CCCO1 | FC(F)(F)O[NH+]1CCCO1 | 814.2 |
| dimethylamino | CN(C)N1CCCO1 | CN(C)[NH+]1CCCO1 | 932.2 |
| propynyl | CC#CN1CCCO1 | CC#C[NH+]1CCCO1 | 881.3 |
| 2-hydroxyethyl | OCCN1CCCO1 | OCC[NH+]1CCCO1 | 947.6 |
| 4-(trifluoromethyl)phenyl | FC(F)(F)c1ccc(N2CCCO2)cc1 | FC(F)(F)c1ccc([NH+]2CCCO2)cc1 | 895.0 |
| methylthio | CSN1CCCO1 | CS[NH+]1CCCO1 | 902.3 |
| nitro | O=[N+]([O-])N1CCCO1 | O=[N+]([O-])[NH+]1CCCO1 | 813.8 |
| difluoromethyl | FC(F)N1CCCO1 | FC(F)[NH+]1CCCO1 | 860.0 |
| 4-chlorophenyl | Clc1ccc(N2CCCO2)cc1 | Clc1ccc([NH+]2CCCO2)cc1 | 910.9 |
| hydroxymethyl | OCN1CCCO1 | OC[NH+]1CCCO1 | 915.5 |
| bromo | BrN1CCCO1 | Br[NH+]1CCCO1 | 848.0 |
| 4-methoxyphenyl | COc1ccc(N2CCCO2)cc1 | COc1ccc([NH+]2CCCO2)cc1 | 941.0 |
| chloromethyl | ClCN1CCCO1 | ClC[NH+]1CCCO1 | 890.1 |
| methyl | CN1CCCO1 | C[NH+]1CCCO1 | 927.1 |